Calculated electron affinities of radicals (isolated molecules, 298.15 K, from a machine-learned potential, ±0.6 kcal/mol):

radical,anion,electron affinity (kcal/mol)
CC(=O)C=C([O])c1ccc(F)cc1,CC(=O)C=C([O-])c1ccc(F)cc1,70.9
CC(=O)C=C([O])c1ccc(N)cc1,CC(=O)C=C([O-])c1ccc(N)cc1,64.9
CC(=O)C=C(O)c1ccc([NH])cc1,CC(=O)C=C(O)c1ccc([NH-])cc1,59.1
CC(=O)C=C([O])c1ccc([N+](=O)[O-])cc1,CC(=O)C=C([O-])c1ccc([N+](=O)[O-])cc1,78.6
CC(=O)C=C([O])c1ccco1,CC(=O)C=C([O-])c1ccco1,68.2
[CH2]C(=O)CC(=O)C=C(O)Cl,[CH2-]C(=O)CC(=O)C=C(O)Cl,57.4
CC(=O)CC(=O)C=C([O])Cl,CC(=O)CC(=O)C=C([O-])Cl,89.3
[CH2]C(=O)CC(=O)C=CO,[CH2-]C(=O)CC(=O)C=CO,45.9
CC(=O)[CH]C(=O)C=CO,CC(=O)[CH-]C(=O)C=CO,71.8
CC(=O)CC(=O)C=C[O],CC(=O)CC(=O)C=C[O-],74.6
CC(=O)[CH]C(O)=CC(=O)CC(F)F,CC(=O)[CH-]C(O)=CC(=O)CC(F)F,73.1
CC(=O)CC([O])=CC(=O)CC(F)F,CC(=O)CC([O-])=CC(=O)CC(F)F,80.6
CC(=O)[CH]C(O)=CC(=O)CS(C)=O,CC(=O)[CH-]C(O)=CC(=O)CS(C)=O,75.4
CC(=O)CC([O])=CC(=O)CS(C)=O,CC(=O)CC([O-])=CC(=O)CS(C)=O,76.4
CC(=O)CC(O)=CC(=O)[CH]S(C)=O,CC(=O)CC(O)=CC(=O)[CH-]S(C)=O,72.7
CC(=O)[CH]CC(=O)C=C(O)C(=O)O,CC(=O)[CH-]CC(=O)C=C(O)C(=O)O,54.7
CC(=O)CCC(=O)C=C([O])C(=O)O,CC(=O)CCC(=O)C=C([O-])C(=O)O,86.2
CC(=O)CCC(=O)C=C(O)C([O])=O,CC(=O)CCC(=O)C=C(O)C(=O)[O-],101.7
[CH2]C(=O)CCC(=O)C=CO,[CH2-]C(=O)CCC(=O)C=CO,50.9
CC(=O)[CH]CC(=O)C=CO,CC(=O)[CH-]CC(=O)C=CO,53.1
CC(=O)C[CH]C(=O)C=CO,CC(=O)C[CH-]C(=O)C=CO,59.3
CC(=O)CCC(=O)C=C[O],CC(=O)CCC(=O)C=C[O-],70.5
CC(=O)[N]CC(=O)C=C(O)C1CO1,CC(=O)[N-]CC(=O)C=C(O)C1CO1,71.8
CC(=O)N[CH]C(=O)C=C(O)C1CO1,CC(=O)N[CH-]C(=O)C=C(O)C1CO1,52.0
CC(=O)NCC(=O)C=C([O])C1CO1,CC(=O)NCC(=O)C=C([O-])C1CO1,79.0
CC(=O)[N]CC(=O)C=C(O)c1ccc(C)cc1,CC(=O)[N-]CC(=O)C=C(O)c1ccc(C)cc1,71.1
CC(=O)N[CH]C(=O)C=C(O)c1ccc(C)cc1,CC(=O)N[CH-]C(=O)C=C(O)c1ccc(C)cc1,52.1
CC(=O)NCC(=O)C=C([O])c1ccc(C)cc1,CC(=O)NCC(=O)C=C([O-])c1ccc(C)cc1,77.0